Electron affinities of radicals, computed (isolated molecules, 298.15 K, machine-learned potential, ±0.6 kcal/mol):

| radical | anion | electron affinity (kcal/mol) |
| --- | --- | --- |
| COC(=O)C([NH])C(=O)OCC(C)=O | COC(=O)C([NH-])C(=O)OCC(C)=O | 40.5 |
| COC(=O)[C](N)C(=O)OCC(C)=O | COC(=O)[C-](N)C(=O)OCC(C)=O | 46.7 |
| COC(=O)C(N)C(=O)O[CH]C(C)=O | COC(=O)C(N)C(=O)O[CH-]C(C)=O | 52.2 |
| [CH2]C(=O)COC(=O)C(N)C(=O)OC | [CH2-]C(=O)COC(=O)C(N)C(=O)OC | 58.4 |